Effects of one substituent (computed, gas phase, 298.15 K, ±0.5 kcal/mol)

Bond dissociation enthalpy

| substituent | molecule | product | bond dissociation enthalpy (kcal/mol) |
| --- | --- | --- | --- |
| aminomethyl | CC(CN)CCN | CC([CH]N)CCN + [H] | 91.6 |
| methoxy | COCC(C)CN | COCC(C)[CH]N + [H] | 91.8 |
| methyl | CCC(C)CN | CCC(C)[CH]N + [H] | 91.9 |
| phenyl | CC(CN)Cc1ccccc1 | CC([CH]N)Cc1ccccc1 + [H] | 91.9 |
| acetoxy | CC(=O)OCC(C)CN | CC(=O)OCC(C)[CH]N + [H] | 92.0 |
| cyclopropyl | CC(CN)CC1CC1 | CC([CH]N)CC1CC1 + [H] | 92.2 |
| ethyl | CCCC(C)CN | CCCC(C)[CH]N + [H] | 92.2 |
| acetyl | CC(=O)CC(C)CN | CC(=O)CC(C)[CH]N + [H] | 92.2 |
| mercapto | CC(CN)CS | CC([CH]N)CS + [H] | 92.4 |
| fluoro | CC(CN)CF | CC([CH]N)CF + [H] | 92.5 |
| cyano | CC(CN)CC#N | CC([CH]N)CC#N + [H] | 92.6 |
| trifluoromethyl | CC(CN)CC(F)(F)F | CC([CH]N)CC(F)(F)F + [H] | 92.7 |
| ethynyl | C#CCC(C)CN | C#CCC(C)[CH]N + [H] | 92.7 |
| carboxy | CC(CN)CC(=O)O | CC([CH]N)CC(=O)O + [H] | 92.7 |
| bromo | CC(CN)CBr | CC([CH]N)CBr + [H] | 92.8 |
| chloro | CC(CN)CCl | CC([CH]N)CCl + [H] | 93.2 |
| formyl | CC(CN)CC=O | CC([CH]N)CC=O + [H] | 93.3 |
| dimethylamino | CC(CN)CN(C)C | CC([CH]N)CN(C)C + [H] | 93.3 |
| carbamoyl | CC(CN)CC(N)=O | CC([CH]N)CC(N)=O + [H] | 93.7 |
| methylsulfonyl | CC(CN)CS(C)(=O)=O | CC([CH]N)CS(C)(=O)=O + [H] | 94.0 |

| substituent | molecule | product | bond dissociation enthalpy (kcal/mol) |
| --- | --- | --- | --- |
| 4-methylphenyl | Cc1ccc(CC#CCF)cc1 | Cc1ccc([CH]C#CCF)cc1 + [H] | 78.5 |
| vinyl | C=CCC#CCF | C=C[CH]C#CCF + [H] | 78.7 |
| dimethylamino | CN(C)CC#CCF | CN(C)[CH]C#CCF + [H] | 79.9 |
| methylthio | CSCC#CCF | CS[CH]C#CCF + [H] | 81.8 |
| carboxy | O=C(O)CC#CCF | O=C(O)[CH]C#CCF + [H] | 85.3 |
| methoxycarbonyl | COC(=O)CC#CCF | COC(=O)[CH]C#CCF + [H] | 85.4 |
| cyclopropyl | FCC#CCC1CC1 | FCC#C[CH]C1CC1 + [H] | 85.8 |
| carbamoyl | NC(=O)CC#CCF | NC(=O)[CH]C#CCF + [H] | 86.6 |
| chloro | FCC#CCCl | FCC#C[CH]Cl + [H] | 86.7 |
| fluoro | FCC#CCF | F[CH]C#CCF + [H] | 88.1 |
| allyl | C=CCCC#CCF | C=CC[CH]C#CCF + [H] | 89.1 |
| isopropyl | CC(C)CC#CCF | CC(C)[CH]C#CCF + [H] | 89.4 |
| methoxymethyl | COCCC#CCF | COC[CH]C#CCF + [H] | 90.1 |
| hydroxymethyl | OCCC#CCF | OC[CH]C#CCF + [H] | 90.6 |
| difluoromethyl | FCC#CCC(F)F | FCC#C[CH]C(F)F + [H] | 91.4 |
| H | CC#CCF | [CH2]C#CCF + [H] | 91.4 |
| trifluoromethyl | FCC#CCC(F)(F)F | FCC#C[CH]C(F)(F)F + [H] | 92.2 |

Hydrogenation of the C=C bond with [H][H]

| substituent | molecule | product | reaction enthalpy (kcal/mol) |
| --- | --- | --- | --- |
| nitro | C=CC(SC#N)[N+](=O)[O-] | CCC(SC#N)[N+](=O)[O-] | -33.4 |
| trifluoromethyl | C=CC(SC#N)C(F)(F)F | CCC(SC#N)C(F)(F)F | -32.7 |
| fluoro | C=CC(F)SC#N | CCC(F)SC#N | -32.2 |
| dimethylamino | C=CC(SC#N)N(C)C | CCC(SC#N)N(C)C | -32.1 |
| hydroxy | C=CC(O)SC#N | CCC(O)SC#N | -32.1 |
| 2-furyl | C=CC(SC#N)c1ccco1 | CCC(SC#N)c1ccco1 | -32.0 |
| 2-thienyl | C=CC(SC#N)c1cccs1 | CCC(SC#N)c1cccs1 | -32.0 |
| ethynyl | C#CC(C=C)SC#N | C#CC(CC)SC#N | -31.9 |
| 4-nitrophenyl | C=CC(SC#N)c1ccc([N+](=O)[O-])cc1 | CCC(SC#N)c1ccc([N+](=O)[O-])cc1 | -31.7 |
| amino | C=CC(N)SC#N | CCC(N)SC#N | -31.7 |
| methyl | C=CC(C)SC#N | CCC(C)SC#N | -31.5 |
| 4-chlorophenyl | C=CC(SC#N)c1ccc(Cl)cc1 | CCC(SC#N)c1ccc(Cl)cc1 | -31.3 |
| carbamoyl | C=CC(SC#N)C(N)=O | CCC(SC#N)C(N)=O | -31.3 |
| methoxycarbonyl | C=CC(SC#N)C(=O)OC | CCC(SC#N)C(=O)OC | -31.3 |
| 4-fluorophenyl | C=CC(SC#N)c1ccc(F)cc1 | CCC(SC#N)c1ccc(F)cc1 | -31.3 |
| phenyl | C=CC(SC#N)c1ccccc1 | CCC(SC#N)c1ccccc1 | -31.1 |
| aminomethyl | C=CC(CN)SC#N | CCC(CN)SC#N | -31.0 |
| dimethylphosphino | C=CC(SC#N)P(C)C | CCC(SC#N)P(C)C | -30.5 |
| acetyl | C=CC(SC#N)C(C)=O | CCC(SC#N)C(C)=O | -30.1 |
| trimethylsilyl | C=CC(SC#N)[Si](C)(C)C | CCC(SC#N)[Si](C)(C)C | -29.4 |